Calculated proton affinities (gas phase, 298.15 K, machine-learned potential, ±0.03 eV):

COC(=O)c1cc(N(C)C)nc(C(C)=O)n1

ion formed: atom; proton affinity (eV)
COC(=O)c1cc(N(C)C)nc(C(C)=O)[nH+]1: N; 10.327
COC(=O)c1cc(N(C)C)[nH+]c(C(C)=O)n1: N; 9.963
COC(=O)c1cc(N(C)C)nc(C(C)=[OH+])n1: O; 9.416
COC(=[OH+])c1cc(N(C)C)nc(C(C)=O)n1: O; 9.270
COC(=O)c1cc([NH+](C)C)nc(C(C)=O)n1: N; 9.138

COC(=O)c1cc(NC(C)=O)nc(N)n1

COC(=O)c1cc(NC(C)=O)nc(N)[nH+]1: N; 10.053
COC(=O)c1cc(NC(C)=O)[nH+]c(N)n1: N; 9.822
COC(=O)c1cc(NC(C)=[OH+])nc(N)n1: O; 9.567
COC(=[OH+])c1cc(NC(C)=O)nc(N)n1: O; 9.329
COC(=O)c1cc(NC(C)=O)nc([NH3+])n1: N; 8.943

COC(=O)c1cc(O)ncn1

COC(=O)c1cc(O)nc[nH+]1: N; 9.567
COC(=O)c1cc(O)[nH+]cn1: N; 9.036
COC(=[OH+])c1cc(O)ncn1: O; 8.909
COC(=O)c1cc([OH2+])ncn1: O; 7.192

COC(=O)c1cc(OC)nc(-c2ccccc2)n1

COC(=O)c1cc(OC)nc(-c2ccccc2)[nH+]1: N; 10.014
COC(=O)c1cc(OC)[nH+]c(-c2ccccc2)n1: N; 9.545
COC(=[OH+])c1cc(OC)nc(-c2ccccc2)n1: O; 9.165
COC(=O)c1cc([OH+]C)nc(-c2ccccc2)n1: O; 7.852

COC(=O)c1nc(C(N)=O)cc(N(C)C)n1

COC(=O)c1nc(N(C)C)cc(C(N)=O)[nH+]1: N; 9.974
COC(=O)c1nc(C(N)=O)cc(N(C)C)[nH+]1: N; 9.874
COC(=O)c1nc(C(N)=[OH+])cc(N(C)C)n1: O; 9.371
COC(=[OH+])c1nc(C(N)=O)cc(N(C)C)n1: O; 9.237
COC(=O)c1nc(C(N)=O)cc([NH+](C)C)n1: N; 9.137

COC(=O)c1nc(Cl)cc(CN)n1

COC(=O)c1nc(Cl)cc(CN)[nH+]1: N; 9.790
COC(=O)c1nc(Cl)cc(C[NH3+])n1: N; 9.570
COC(=O)c1nc(CN)cc(Cl)[nH+]1: N; 9.533
COC(=[OH+])c1nc(Cl)cc(CN)n1: O; 9.099

COC(=O)c1nc(S)cc(Br)n1

COC(=O)c1nc(S)cc(Br)[nH+]1: N; 9.445
COC(=O)c1nc(Br)cc(S)[nH+]1: N; 9.328
COC(=[OH+])c1nc(S)cc(Br)n1: O; 8.956
C[OH+]C(=O)c1nc(S)cc(Br)n1: O; 8.207
COC(=O)c1nc([SH2+])cc(Br)n1: S; 7.581

COc1cc(C#N)nc(C(F)(F)F)n1

COc1cc(C#N)[nH+]c(C(F)(F)F)n1: N; 8.739
COc1cc(C#N)nc(C(F)(F)F)[nH+]1: N; 8.502
COc1cc(C#[NH+])nc(C(F)(F)F)n1: N; 7.908
C[OH+]c1cc(C#N)nc(C(F)(F)F)n1: O; 6.941

COc1cc(C(=O)O)nc(N)n1

COc1cc(C(=O)O)[nH+]c(N)n1: N; 9.743
COc1cc(C(=O)O)nc(N)[nH+]1: N; 9.253
COc1cc(C(O)=[OH+])nc(N)n1: O; 8.861
COc1cc(C(=O)O)nc([NH3+])n1: N; 8.663
C[OH+]c1cc(C(=O)O)nc(N)n1: O; 7.707

COc1cc(C(C)(C)C)nc(SC)n1

COc1cc(C(C)(C)C)[nH+]c(SC)n1: N; 10.004
COc1cc(C(C)(C)C)nc(SC)[nH+]1: N; 9.720
COc1cc(C(C)(C)C)nc([SH+]C)n1: S; 8.691
C[OH+]c1cc(C(C)(C)C)nc(SC)n1: O; 7.982

COc1cc(C(C)C)nc(OC(C)=O)n1

COc1cc(C(C)C)[nH+]c(OC(C)=O)n1: N; 9.992
COc1cc(C(C)C)nc(OC(C)=O)[nH+]1: N; 9.679
C[OH+]c1cc(C(C)C)nc(OC(C)=O)n1: O; 7.835

COc1cc(C(N)=O)nc(OC)n1

COc1cc(C(N)=O)[nH+]c(OC)n1: N; 9.764
COc1cc(C(N)=O)nc(OC)[nH+]1: N; 9.474
COc1cc(C(N)=[OH+])nc(OC)n1: O; 9.318
COc1cc(C(N)=O)nc([OH+]C)n1: O; 7.945
COc1nc([OH+]C)cc(C(N)=O)n1: O; 7.795